# Acidities of COC(=O)c1cc(N)on1, computed (isolated molecules, 298.15 K, ±0.5 kcal/mol)

ion formed: atom | deprotonation enthalpy (kcal/mol)
COC(=O)c1cc([NH-])on1: N | 346.6